**Computed conformers (gas phase, atoms numbered as in the SMILES, hydrogens last, from a machine-learned potential, ±0.1 kcal/mol)**

CC(C)[C@@H]1C[C@H](F)CC[C@H]1O:

conformer: shape, relative energy (kcal/mol)
- 1: C1-C2-C4-C5 61°; C9-C10-O11-H28 -55°; C2 on C4 equatorial; F7 on C6 equatorial; O11 on C10 equatorial, 0.00
- 2: C1-C2-C4-C5 -153°; C9-C10-O11-H28 -52°; C2 on C4 equatorial; F7 on C6 equatorial; O11 on C10 equatorial, 1.01
- 3: C1-C2-C4-C5 -175°; C9-C10-O11-H28 -175°; C2 on C4 axial; F7 on C6 axial; O11 on C10 axial, 1.54
- 4: C1-C2-C4-C5 80°; C9-C10-O11-H28 -173°; C2 on C4 equatorial; F7 on C6 equatorial; O11 on C10 equatorial, 1.96
- 5: C1-C2-C4-C5 -180°; C9-C10-O11-H28 -47°; C2 on C4 equatorial; F7 on C6 equatorial; O11 on C10 equatorial, 2.95

C=CCC[C@@H](C=C)C=O:

- 1: C1-C2-C3-C4 119°; C2-C3-C4-C5 -59°; C3-C4-C5-C6 175°; C4-C5-C6-C7 -126°; C4-C5-C8-O9 -15°, 0.00
- 2: C1-C2-C3-C4 118°; C2-C3-C4-C5 179°; C3-C4-C5-C6 170°; C4-C5-C6-C7 -129°; C4-C5-C8-O9 -13°, 0.40
- 3: C1-C2-C3-C4 -120°; C2-C3-C4-C5 64°; C3-C4-C5-C6 63°; C4-C5-C6-C7 -123°; C4-C5-C8-O9 105°, 0.59
- 4: C1-C2-C3-C4 116°; C2-C3-C4-C5 -66°; C3-C4-C5-C6 175°; C4-C5-C6-C7 10°; C4-C5-C8-O9 128°, 0.80
- 5: C1-C2-C3-C4 117°; C2-C3-C4-C5 179°; C3-C4-C5-C6 167°; C4-C5-C6-C7 101°; C4-C5-C8-O9 -11°, 1.06

C[Si](C)(C)[C@@H](C#N)CN:

- 1: C1-Si2-C5-C6 77°; Si2-C5-C8-N9 -57°; C5-C8-N9-H22 -64°, 0.00
- 2: C1-Si2-C5-C6 56°; Si2-C5-C8-N9 -180°; C5-C8-N9-H22 60°, 0.28
- 3: C1-Si2-C5-C6 56°; Si2-C5-C8-N9 174°; C5-C8-N9-H22 64°, 0.39
- 4: C1-Si2-C5-C6 -83°; Si2-C5-C8-N9 56°; C5-C8-N9-H22 -174°, 1.12
- 5: C1-Si2-C5-C6 -52°; Si2-C5-C8-N9 -68°; C5-C8-N9-H22 -59°, 1.43